**Bond dissociation enthalpies of Oc1nc(F)co1, calculated (gas phase, 298.15 K, ±0.019 eV)**

{"bond": "C-O", "radicals_formed": "[OH] (hydroxyl radical) + Fc1co[c]n1", "bond_dissociation_enthalpy_ev": 5.318}
{"bond": "C-F", "radicals_formed": "Oc1n[c]co1 + [F] (fluorine atom)", "bond_dissociation_enthalpy_ev": 5.620}
{"bond": "O-H", "radicals_formed": "[O]c1nc(F)co1 + [H] (hydrogen atom)", "bond_dissociation_enthalpy_ev": 3.268}
{"bond": "C-H", "radicals_formed": "Oc1nc(F)[c]o1 + [H] (hydrogen atom)", "bond_dissociation_enthalpy_ev": 5.396}